Computed heats of reaction (isolated molecules, 298.15 K, from a machine-learned potential, ±4 kJ/mol):

{"reaction": "COC(=O)c1ccc(OC(C)=O)nn1 + ClCl (chlorine) ⇌ COC(=O)c1nnc(OC(C)=O)cc1Cl + Cl (hydrogen chloride)", "delta_h_kj_per_mol": -98.6, "delta_g_kj_per_mol": -96.6}